Vibrations (calculated, gas phase, harmonic):

CC(=O)[C@H]1[C@@H](F)CCN1CC(=O)c1ccc2cccnc2n1, C16H16FN3O2:

Frequencies (harmonic, cm-1): 16, 25, 42, 45, 74, 88, 116, 128, 146, 159, 179, 181, 208, 236, 254, 323, 348, 377, 404, 410, 432, 473, 486, 488, 505, 541, 546, 573, 601, 613, 619, 649, 682, 715, 778, 785, 804, 822, 840, 861, 874, 886, 913, 940, 957, 964, 974, 998, 999, 1008, 1017, 1033, 1048, 1052, 1083, 1098, 1133, 1141, 1146, 1168, 1188, 1217, 1226, 1245, 1258, 1269, 1281, 1310, 1315, 1318, 1329, 1335, 1348, 1373, 1396, 1398, 1405, 1406, 1410, 1457, 1469, 1474, 1484, 1486, 1490, 1523, 1536, 1598, 1646, 1652, 1751, 1766, 2949, 2953, 2978, 3048, 3083, 3112, 3115, 3120, 3126, 3141, 3166, 3168, 3182, 3184, 3213, 3226
Zero-point energy: 188.9 kcal/mol
Entropy at 298.15 K (vibrations below 60 cm^-1 counted as 60): 591.2 J/(mol K)
Rotational constants (GHz): 0.470, 0.182, 0.149

CSc1cnc(C)c2c1[C@](C#N)(NC(=O)c1nnon1)C[C@@H]2N, C13H13N7O2S:

Frequencies (harmonic, cm-1): 28, 37, 42, 53, 76, 81, 87, 95, 115, 119, 153, 161, 170, 188, 194, 197, 226, 254, 300, 325, 341, 354, 365, 388, 403, 433, 451, 478, 509, 523, 539, 574, 586, 616, 652, 663, 672, 684, 693, 713, 726, 797, 800, 817, 874, 879, 903, 936, 948, 956, 983, 998, 1003, 1010, 1048, 1059, 1064, 1072, 1092, 1130, 1150, 1196, 1215, 1245, 1254, 1257, 1282, 1292, 1295, 1311, 1345, 1358, 1403, 1418, 1440, 1458, 1471, 1474, 1484, 1486, 1489, 1493, 1540, 1599, 1602, 1631, 1665, 1765, 2289, 3047, 3049, 3053, 3085, 3116, 3146, 3151, 3158, 3159, 3170, 3501, 3584, 3592
Zero-point energy: 166.3 kcal/mol
Entropy at 298.15 K (vibrations below 60 cm^-1 counted as 60): 643.2 J/(mol K)
Rotational constants (GHz): 0.338, 0.196, 0.165